Electron affinities of radicals (calculated, isolated molecules, 298.15 K, from a machine-learned potential, ±0.5 kcal/mol)

{"radical": "CN(CCl)C(=O)C[NH]", "anion": "CN(CCl)C(=O)C[NH-]", "electron_affinity_kcal_per_mol": 35.3}